**Computed electron affinities of radicals (gas phase, 298.15 K, machine-learned potential, ±0.5 kcal/mol)**

radical: anion | electron affinity (kcal/mol)
- C[C](CCC=O)C(C)=O: CC(=O)[C-](C)CCC=O | 42.4
- CC(=O)[CH]N=CCCc1ccccc1: CC(=O)[CH-]N=CCCc1ccccc1 | 44.7
- [CH2]C(=O)C(C)CCC=O: [CH2-]C(=O)C(C)CCC=O | 48.7
- CC(=O)C(C)C[CH]C=O: CC(=O)C(C)C[CH-]C=O | 49.7
- [CH2]C(=O)CN=CCCc1ccccc1: [CH2-]C(=O)CN=CCCc1ccccc1 | 50.3